Acidities (computed, isolated molecules, 298.15 K, ±0.5 kcal/mol)

O=C(CC(F)F)CC1CCC1

| ion formed | atom | deprotonation enthalpy (kcal/mol) |
| --- | --- | --- |
| O=C([CH-]C(F)F)CC1CCC1 | C | 349.2 |
| O=C([CH-]C1CCC1)CC(F)F | C | 353.6 |

O=C(CC1CC1)CC(F)(F)F

| ion formed | atom | deprotonation enthalpy (kcal/mol) |
| --- | --- | --- |
| O=C([CH-]C(F)(F)F)CC1CC1 | C | 347.6 |
| O=C([CH-]C1CC1)CC(F)(F)F | C | 354.9 |

O=C(CC1CC1)CC1CC1

| ion formed | atom | deprotonation enthalpy (kcal/mol) |
| --- | --- | --- |
| O=C([CH-]C1CC1)CC1CC1 | C | 362.7 |